Electron affinities of radicals, computed (isolated molecules, 298.15 K, ±0.5 kcal/mol)

radical	anion	electron affinity (kcal/mol)
[CH2]C(=O)n1cccc1	[CH2-]C(=O)n1cccc1	52.6